Computed conformers (isolated molecules, atoms numbered as in the SMILES, hydrogens last, ±0.004 eV):

C=C(Br)[C@@H]1c2nccc([N+](=O)[O-])c2[C@@H](N)O[C@H]1C(N)=O

conformer,shape,relative energy (eV)
1,C1-C2-C4-C5 -123°; C8-C9-N10-O11 -131°; C13-C14-N15-H27 68°; O16-C17-C18-N19 19°; C17-C18-N19-H30 -174°,0.000
2,C1-C2-C4-C5 -126°; C8-C9-N10-O11 48°; C13-C14-N15-H27 68°; O16-C17-C18-N19 -37°; C17-C18-N19-H30 173°,0.006
3,C1-C2-C4-C5 11°; C8-C9-N10-O11 -127°; C13-C14-N15-H27 71°; O16-C17-C18-N19 -149°; C17-C18-N19-H30 6°; hydrogen bond N15-H···O20 2.04 Å,0.041
4,C1-C2-C4-C5 -127°; C8-C9-N10-O11 42°; C13-C14-N15-H27 37°; O16-C17-C18-N19 -31°; C17-C18-N19-H30 16°,0.111
5,C1-C2-C4-C5 -122°; C8-C9-N10-O11 50°; C13-C14-N15-H27 -169°; O16-C17-C18-N19 -26°; C17-C18-N19-H30 -167°,0.121

C=C(Br)[C@@H]1c2nccc([N+](=O)[O-])c2[C@H](N)O[C@@H]1C(N)=O

conformer,shape,relative energy (eV)
1,C1-C2-C4-C5 -137°; C8-C9-N10-O11 130°; C13-C14-N15-H27 170°; O16-C17-C18-N19 -1°; C17-C18-N19-H30 -3°,0.000
2,C1-C2-C4-C5 29°; C8-C9-N10-O11 129°; C13-C14-N15-H27 -70°; O16-C17-C18-N19 -12°; C17-C18-N19-H30 -176°,0.130
3,C1-C2-C4-C5 -138°; C8-C9-N10-O11 138°; C13-C14-N15-H27 -41°; O16-C17-C18-N19 1°; C17-C18-N19-H30 -178°,0.133
4,C1-C2-C4-C5 23°; C8-C9-N10-O11 -52°; C13-C14-N15-H27 -67°; O16-C17-C18-N19 125°; C17-C18-N19-H30 11°; hydrogen bond N15-H···O20 2.04 Å,0.234

C=C(Br)[C@@H]1c2nccc([N+](=O)[O-])c2[C@H](N)O[C@H]1C(N)=O

conformer,shape,relative energy (eV)
1,C1-C2-C4-C5 -126°; C8-C9-N10-O11 -41°; C13-C14-N15-H27 178°; O16-C17-C18-N19 -31°; C17-C18-N19-H30 18°,0.000
2,C1-C2-C4-C5 9°; C8-C9-N10-O11 130°; C13-C14-N15-H27 170°; O16-C17-C18-N19 -31°; C17-C18-N19-H30 -3°,0.060
3,C1-C2-C4-C5 -126°; C8-C9-N10-O11 -47°; C13-C14-N15-H27 -70°; O16-C17-C18-N19 -27°; C17-C18-N19-H30 -3°,0.073
4,C1-C2-C4-C5 12°; C8-C9-N10-O11 130°; C13-C14-N15-H27 168°; O16-C17-C18-N19 -155°; C17-C18-N19-H30 -179°,0.145
5,C1-C2-C4-C5 104°; C8-C9-N10-O11 129°; C13-C14-N15-H27 172°; O16-C17-C18-N19 -28°; C17-C18-N19-H30 -174°,0.171

C=C(Br)C[P@@](C)c1nnsn1

conformer,shape,relative energy (eV)
1,C1-C2-C4-P5 105°; C2-C4-P5-C6 -28°; C4-P5-C7-N8 56°,0.000
2,C1-C2-C4-P5 -90°; C2-C4-P5-C6 -40°; C4-P5-C7-N8 52°,0.005
3,C1-C2-C4-P5 -91°; C2-C4-P5-C6 -38°; C4-P5-C7-N8 -140°,0.036
4,C1-C2-C4-P5 -112°; C2-C4-P5-C6 71°; C4-P5-C7-N8 52°,0.044
5,C1-C2-C4-P5 107°; C2-C4-P5-C6 -169°; C4-P5-C7-N8 -39°,0.064

C=C(Br)c1ccc(NC(=O)CS)cc1C#C[C@@H]1CC[C@H](C#N)CN1

conformer,shape,relative energy (eV)
1,C1-C2-C4-C5 -70°; C6-C7-N8-C9 -2°; C7-N8-C9-O10 0°; N8-C9-C11-S12 17°; C9-C11-S12-H32 72°; C16 on C17 equatorial; C21 on C20 axial,0.000
2,C1-C2-C4-C5 65°; C6-C7-N8-C9 1°; C7-N8-C9-O10 0°; N8-C9-C11-S12 -19°; C9-C11-S12-H32 -70°; C16 on C17 equatorial; C21 on C20 axial,0.018
3,C1-C2-C4-C5 135°; C6-C7-N8-C9 179°; C7-N8-C9-O10 0°; N8-C9-C11-S12 -17°; C9-C11-S12-H32 -71°; C16 on C17 equatorial; C21 on C20 axial,0.019
4,C1-C2-C4-C5 -135°; C6-C7-N8-C9 175°; C7-N8-C9-O10 0°; N8-C9-C11-S12 20°; C9-C11-S12-H32 71°; C16 on C17 equatorial; C21 on C20 axial,0.040
5,C1-C2-C4-C5 62°; C6-C7-N8-C9 -4°; C7-N8-C9-O10 1°; N8-C9-C11-S12 -19°; C9-C11-S12-H32 -71°; C16 on C17 equatorial; C21 on C20 axial,0.062

C=C(C#N)C#Cc1cccc(NO)c1

conformer,shape,relative energy (eV)
1,C10-C11-N12-O13 159°; C11-N12-O13-H21 122°,0.000
2,C10-C11-N12-O13 -27°; C11-N12-O13-H21 124°,0.000
3,C10-C11-N12-O13 -27°; C11-N12-O13-H21 124°,0.007
4,C10-C11-N12-O13 -157°; C11-N12-O13-H21 55°,0.142